Computed bond dissociation enthalpy by substituent (isolated molecules, 298.15 K, machine-learned potential, ±2 kJ/mol)

substituent: molecule | product | bond dissociation enthalpy (kJ/mol)
ethynyl: C#CCNC(=O)NCC=O | C#C[CH]NC(=O)NCC=O + [H] | 345.1
carboxy: O=CCNC(=O)NCC(=O)O | O=CCNC(=O)N[CH]C(=O)O + [H] | 346.6
methoxycarbonyl: COC(=O)CNC(=O)NCC=O | COC(=O)[CH]NC(=O)NCC=O + [H] | 347.4
carbamoyl: NC(=O)CNC(=O)NCC=O | NC(=O)[CH]NC(=O)NCC=O + [H] | 353.0
mercapto: O=CCNC(=O)NCS | O=CCNC(=O)N[CH]S + [H] | 388.9
methyl: CCNC(=O)NCC=O | C[CH]NC(=O)NCC=O + [H] | 389.1
hydroxymethyl: O=CCNC(=O)NCCO | O=CCNC(=O)N[CH]CO + [H] | 395.4
chloro: O=CCNC(=O)NCCl | O=CCNC(=O)N[CH]Cl + [H] | 403.9